A relaxed molecule, calculated positions (Å). Atoms in the order of the SMILES, hydrogens last

CC/C=N\OC(=O)CN(C)C

atom,x (Å),y (Å),z (Å)
C1,-2.704,2.608,-1.476
C2,-2.093,2.874,-0.099
C3,-0.606,2.725,-0.130
N4,0.067,1.644,-0.043
O5,-0.812,0.544,0.116
C6,-0.163,-0.657,0.264
O7,-0.849,-1.630,0.388
C8,1.362,-0.644,0.256
N9,1.991,-1.920,0.458
C10,1.763,-2.872,-0.616
C11,1.753,-2.494,1.771
H12,-2.304,3.293,-2.222
H13,-3.783,2.736,-1.442
H14,-2.488,1.590,-1.794
H15,-2.332,3.886,0.227
H16,-2.506,2.176,0.627
H17,0.025,3.596,-0.272
H18,1.693,0.055,1.025
H19,1.685,-0.217,-0.694
H20,1.999,-2.400,-1.569
H21,0.735,-3.247,-0.653
H22,2.438,-3.717,-0.483
H23,0.720,-2.829,1.917
H24,1.993,-1.755,2.534
H25,2.417,-3.346,1.907

Double bonds: C3=N4, C6=O7

Angles: C1–C2–C3 111°, C2–C3–N4 127°, C3–N4–O5 110°, N4–O5–C6 113°, O5–C6–O7 117°, O5–C6–C8 118°, O7–C6–C8 125°, C6–C8–N9 115°, C8–N9–C10 114°, C8–N9–C11 114°, C10–N9–C11 113°

C3=N4 Z: C2 and O5 on the same side